Conformers of C=C[C@]1(P(C)C)S[C@](F)([C@@](C)(C=O)Cc2ccncc2)[C@H]1NC (computed, isolated molecules, atoms numbered as in the SMILES, hydrogens last, ±0.1 kcal/mol):

| conformer | shape | energy above the lowest (kcal/mol) |
| --- | --- | --- |
| 1 | C1-C2-C3-P4 106°; C2-C3-P4-C5 -65°; S7-C8-C10-C11 53°; C8-C10-C12-O13 104°; C8-C10-C14-C15 163° | 0.00 |
| 2 | C1-C2-C3-P4 104°; C2-C3-P4-C5 -64°; S7-C8-C10-C11 -174°; C8-C10-C12-O13 -101°; C8-C10-C14-C15 -180° | 0.18 |
| 3 | C1-C2-C3-P4 -105°; C2-C3-P4-C5 42°; S7-C8-C10-C11 56°; C8-C10-C12-O13 105°; C8-C10-C14-C15 163° | 0.86 |
| 4 | C1-C2-C3-P4 123°; C2-C3-P4-C5 -68°; S7-C8-C10-C11 -171°; C8-C10-C12-O13 -106°; C8-C10-C14-C15 179° | 1.15 |
| 5 | C1-C2-C3-P4 105°; C2-C3-P4-C5 38°; S7-C8-C10-C11 -54°; C8-C10-C12-O13 110°; C8-C10-C14-C15 167° | 2.15 |